## Tautomeric equilibria (computed, gas phase, 298.15 K, machine-learned potential, ±0.6 kcal/mol)

tautomer A,tautomer B,ΔH (A to B) (kcal/mol),ΔG (A to B) (kcal/mol)
C=C(O)CC1CCC(CCl)=C1O,CC(=O)CC1CCC(CCl)C1=O,-21.7,-22.2
CC(O)=CC1=C(O)C(CCl)CC1,CC(=O)CC1CCC(CCl)C1=O,-15.6,-16.2
C=C(O)CC1CCC(CCl)C1=O,CC(=O)CC1CCC(CCl)C1=O,-11.7,-12.8
CC(O)=CC1CCC(CCl)C1=O,CC(=O)CC1CCC(CCl)C1=O,-9.5,-10.0
C=C(O)CC1CCC(Cc2ccccc2)C1=O,CC(=O)CC1CCC(Cc2ccccc2)C1=O,-10.8,-12.0
CC(=O)CC1=C(O)C(Cc2ccccc2)CC1,CC(=O)CC1CCC(Cc2ccccc2)C1=O,-9.7,-9.8
CC(O)=CC1CCC(Cc2ccccc2)C1=O,CC(=O)CC1CCC(Cc2ccccc2)C1=O,-7.4,-8.7
C=C(O)CC1=C(O)C(Cc2ccccc2)CC1,CC(=O)CC1CCC(Cc2ccccc2)C1=O,-21.2,-22.1
C=C(O)CC1CCC([Si](C)(C)C)=C1O,CC(=O)CC1CCC([Si](C)(C)C)C1=O,-22.9,-22.9
C=C(O)CC1=C(O)C([Si](C)(C)C)CC1,CC(=O)CC1CCC([Si](C)(C)C)C1=O,-24.0,-24.0
CC(O)=CC1CCC([Si](C)(C)C)=C1O,CC(=O)CC1CCC([Si](C)(C)C)C1=O,-20.8,-20.9
CC(=O)CC1=C(O)C([Si](C)(C)C)CC1,CC(=O)CC1CCC([Si](C)(C)C)C1=O,-10.6,-10.3
C=C(O)CC1CCC(c2ccc(Cl)cc2)=C1O,CC(=O)CC1CCC(c2ccc(Cl)cc2)C1=O,-19.0,-19.7
C=C(O)CC1CCC(c2ccc(Cl)cc2)C1=O,CC(=O)CC1CCC(c2ccc(Cl)cc2)C1=O,-11.5,-12.4
CC(=O)CC1CCC(c2ccc(Cl)cc2)=C1O,CC(=O)CC1CCC(c2ccc(Cl)cc2)C1=O,-4.1,-4.4
CC(O)=CC1CCC(c2ccc(Cl)cc2)=C1O,CC(=O)CC1CCC(c2ccc(Cl)cc2)C1=O,-16.1,-16.7
CC(O)=NC1CCC(N(C)C)C1=O,CC(=O)NC1CCC(N(C)C)C1=O,-11.9,-12.9
CC(O)=NC1CCC(N(C)C)=C1O,CC(=O)NC1CCC(N(C)C)C1=O,-19.0,-19.4
CC(=O)NC1CCC(N(C)C)=C1O,CC(=O)NC1CCC(N(C)C)C1=O,-5.8,-5.7
C=C(O)NC1=C(O)C(N(C)C)CC1,CC(=O)NC1CCC(N(C)C)C1=O,-31.3,-32.1
CC(O)=NC1CCC(c2ccccc2)=C1O,CC(=O)NC1CCC(c2ccccc2)C1=O,-17.5,-18.2
C=C(O)NC1CCC(c2ccccc2)=C1O,CC(=O)NC1CCC(c2ccccc2)C1=O,-29.6,-30.6
CC(=O)NC1=C(O)C(c2ccccc2)CC1,CC(=O)NC1CCC(c2ccccc2)C1=O,-4.6,-5.3
CC(O)=NC1=C(O)C(c2ccccc2)CC1,CC(=O)NC1CCC(c2ccccc2)C1=O,-18.4,-19.3
CC(O)=NC1CC=C(C2C=CNC=C2)C1=O,CC(=O)NC1CCC(c2ccncc2)C1=O,-34.2,-34.6
CC(=O)NC1CCC(c2ccncc2)=C1O,CC(=O)NC1CCC(c2ccncc2)C1=O,-1.4,-1.9
C=C(O)N=C1CCC(C2C=CNC=C2)=C1O,CC(=O)NC1CCC(c2ccncc2)C1=O,-49.0,-49.1
C=C(O)NC1=C(O)C(C2C=CNC=C2)=CC1,CC(=O)NC1CCC(c2ccncc2)C1=O,-58.2,-58.3
C=C(O)OC1CCC(P(C)C)=C1O,CC(=O)OC1CCC(P(C)C)C1=O,-32.1,-32.4
C=C(O)OC1CCC(P(C)C)C1=O,CC(=O)OC1CCC(P(C)C)C1=O,-26.2,-27.2
CC(=O)OC1CCC(P(C)C)=C1O,CC(=O)OC1CCC(P(C)C)C1=O,-5.6,-4.7
CC(=O)OC1=C(O)C(P(C)C)CC1,CC(=O)OC1CCC(P(C)C)C1=O,-9.3,-9.2
C=C(O)OC1CCC(=C2C=CNC=C2)C1=O,CC(=O)OC1CCC(c2ccncc2)C1=O,-30.1,-30.9
C=C(O)OC1=C(O)C(=C2C=CNC=C2)CC1,CC(=O)OC1CCC(c2ccncc2)C1=O,-48.0,-46.9
C=C(O)OC1CCC(c2ccncc2)C1=O,CC(=O)OC1CCC(c2ccncc2)C1=O,-25.7,-26.5
C=C(O)OC1CCC(c2ccncc2)=C1O,CC(=O)OC1CCC(c2ccncc2)C1=O,-28.4,-29.0
C=C(O)OC1=C(O)CCC1,CC(=O)OC1CCCC1=O,-35.6,-35.9
C=C(O)OC1CCCC1=O,CC(=O)OC1CCCC1=O,-26.5,-27.3
CC(=O)OC1CCC=C1O,CC(=O)OC1CCCC1=O,-6.0,-6.0
C=C(O)OC1CCC=C1O,CC(=O)OC1CCCC1=O,-34.8,-34.8
CC(C)(C)C1CCC(B(O)O)=C1O,CC(C)(C)C1CCC(B(O)O)C1=O,-7.2,-7.1
CC(C)(C)C1=C(O)C(B(O)O)CC1,CC(C)(C)C1CCC(B(O)O)C1=O,-17.1,-16.3
CC(C)(C)C1CCC(=CO)C1=O,CC(C)(C)C1CCC(C=O)C1=O,2.3,1.8
CC(C)(C)C1CCC(C=O)=C1O,CC(C)(C)C1CCC(C=O)C1=O,0.5,0.0
CC(C)(C)C1=C(O)C(C=O)CC1,CC(C)(C)C1CCC(C=O)C1=O,-10.5,-10.0